**Conformers, computed (isolated molecules, atoms numbered as in the SMILES, hydrogens last, ±0.1 kcal/mol)**

C[C@@]1(C(=O)Nc2cc(CO)cnn2)Cc2n[nH]nc2C[C@@H]1CCO:

conformer	shape	ΔE (kcal/mol)
1	C1-C2-C3-O4 91°; C2-C3-N5-C6 -171°; C3-N5-C6-C7 -47°; C7-C8-C9-O10 10°; C8-C9-O10-H32 66°; hydrogen bond N5-H···O24 2.04 Å; hydrogen bond O24-H···N13 2.04 Å	0.00
2	C1-C2-C3-O4 -43°; C2-C3-N5-C6 177°; C3-N5-C6-C7 6°; C7-C8-C9-O10 -173°; C8-C9-O10-H32 -178°	4.05
3	C1-C2-C3-O4 123°; C2-C3-N5-C6 178°; C3-N5-C6-C7 2°; C7-C8-C9-O10 -141°; C8-C9-O10-H32 65°	4.18
4	C1-C2-C3-O4 120°; C2-C3-N5-C6 -178°; C3-N5-C6-C7 0°; C7-C8-C9-O10 -175°; C8-C9-O10-H32 -178°	4.47
5	C1-C2-C3-O4 -114°; C2-C3-N5-C6 -178°; C3-N5-C6-C7 -5°; C7-C8-C9-O10 141°; C8-C9-O10-H32 -65°	6.36

C[C@@]1(C(=O)Nc2cc(CO)cnn2)Cc2n[nH]nc2C[C@H]1CCO:

conformer	shape	ΔE (kcal/mol)
1	C1-C2-C3-O4 -176°; C2-C3-N5-C6 -178°; C3-N5-C6-C7 0°; C7-C8-C9-O10 -170°; C8-C9-O10-H32 -177°; hydrogen bond O24-H···O4 1.98 Å	0.00
2	C1-C2-C3-O4 -176°; C2-C3-N5-C6 -179°; C3-N5-C6-C7 -1°; C7-C8-C9-O10 -8°; C8-C9-O10-H32 174°; hydrogen bond O24-H···O4 1.99 Å	0.14
3	C1-C2-C3-O4 113°; C2-C3-N5-C6 -178°; C3-N5-C6-C7 -2°; C7-C8-C9-O10 177°; C8-C9-O10-H32 180°	2.25
4	C1-C2-C3-O4 117°; C2-C3-N5-C6 -178°; C3-N5-C6-C7 1°; C7-C8-C9-O10 -176°; C8-C9-O10-H32 -179°	3.71

FC(F)(F)Oc1ccn[nH]1:

conformer	shape	ΔE (kcal/mol)
1	F1-C2-O5-C6 61°; C2-O5-C6-C7 0°	0.00
2	F1-C2-O5-C6 180°; C2-O5-C6-C7 -180°	1.85

13
FC(F)(F)Oc1ccn[nH]1 conformer 1, 0.00 kcal/mol
F -1.1799 -1.6087 -1.4913
C -1.2863 -1.6876 -0.1698
F -2.3076 -0.9226 0.1984
F -1.5448 -2.9340 0.1636
O -0.1357 -1.3387 0.4563
C 0.3278 -0.0688 0.2499
C -0.1011 1.0164 -0.4690
C 0.8971 1.9819 -0.2069
N 1.8475 1.5300 0.5981
N 1.4742 0.2606 0.8678
H -0.9779 1.1027 -1.0812
H 0.9529 2.9896 -0.5796
H 2.0337 -0.3208 1.4637

13
FC(F)(F)Oc1ccn[nH]1 conformer 2, 1.85 kcal/mol
F -1.4615 1.3297 2.6816
C -0.7767 1.2578 1.5646
F 0.4442 1.7542 1.7725
F -1.3587 2.0339 0.6489
O -0.7420 -0.0373 1.1875
C -0.0810 -0.3753 0.0358
C 0.0437 -1.6349 -0.4836
C 0.8039 -1.4282 -1.6528
N 1.1181 -0.1537 -1.8357
N 0.5617 0.4835 -0.7805
H -0.3520 -2.5457 -0.0773
H 1.1340 -2.1610 -2.3679
H 0.6665 1.4769 -0.6931